Relaxed molecules, calculated positions (Å). Atoms in no particular order

{"atoms": ["C", "H", "N", "Cl", "H", "C", "C", "H", "C", "C", "H", "H", "H", "H", "C", "O", "H", "C", "H", "C", "C", "C", "C", "H"],
 "positions": [[1.643, 2.652, -2.004], [0.071, -1.455, 2.978], [-2.362, -1.812, 0.14], [-0.239, 4.43, -2.774], [-0.725, 0.892, 0.492], [-0.577, -2.875, 1.393], [-2.042, -2.486, 1.279], [-1.536, 2.817, -0.837], [0.335, 3.086, -1.847], [-0.065, 1.378, -0.213], [2.801, -0.484, 0.288], [-0.522, -3.72, 2.075], [2.297, 3.155, -2.7], [3.11, 1.226, -1.379], [1.248, 0.914, -0.359], [-2.857, -2.747, 2.14], [-0.184, -3.17, 0.421], [1.005, -0.979, 1.192], [-3.282, -1.418, 0.072], [0.214, -1.709, 1.934], [2.09, 1.569, -1.257], [-0.524, 2.457, -0.952], [1.75, -0.24, 0.402], [-1.649, -1.481, -0.482]]}

Bonds of each atom but hydrogen, with their lengths:
C1: C9 1.387, H13 1.079, C21 1.389
N3: C7 1.362, H19 1.003, H24 1.002
Cl4: C9 1.731
C6: C7 1.520, H12 1.087, H17 1.089, C20 1.509
C7: N3 1.362, C6 1.520, O16 1.214
C9: C1 1.387, Cl4 1.731, C22 1.391
C10: H5 1.081, C15 1.400, C22 1.386
C15: C10 1.400, C21 1.394, C23 1.471
O16: C7 1.214
C18: C20 1.307, C23 1.313
C20: H2 1.084, C6 1.509, C18 1.307
C21: C1 1.389, H14 1.083, C15 1.394
C22: H8 1.080, C9 1.391, C10 1.386
C23: H11 1.085, C15 1.471, C18 1.313

Double bonds: C7=O16, C18=C20, C18=C23
Aromatic bonds: C1:C9, C1:C21, C9:C22, C10:C15, C10:C22, C15:C21

SMILES: NC(=O)CC=C=Cc1ccc(Cl)cc1

Atoms in the order of the SMILES: N3, C7, O16, C6, C20, C18, C23, C15, C21, C1, C9, Cl4, C22, C10

{"atoms": ["C", "C", "H", "O", "O", "C", "C", "H", "H", "C", "H", "H", "H", "H", "C", "C", "O", "H", "H", "H"],
 "positions": [[1.316, -1.158, 0.122], [0.037, -0.47, -0.229], [-0.751, -1.191, -0.452], [-4.234, 2.157, -1.14], [2.804, 0.548, -0.733], [-2.266, 1.131, -0.324], [-1.459, 1.055, 0.747], [2.339, -2.981, 0.383], [3.356, -0.879, 0.683], [2.498, -0.272, 0.387], [2.272, 0.418, 1.198], [-3.55, 2.541, 0.714], [-1.671, 1.628, 1.642], [3.073, -0.027, -1.453], [-3.43, 2.003, -0.245], [1.403, -2.489, 0.158], [-0.351, 0.326, 0.897], [-2.107, 0.585, -1.241], [0.179, 0.191, -1.087], [0.542, -3.116, -0.029]]}

Bonds of each atom but hydrogen, with their lengths:
C1: C2 1.494, C10 1.501, C16 1.334
C2: C1 1.494, H3 1.091, O17 1.432, H19 1.092
O4: C15 1.213
O5: C10 1.421, H14 0.960
C6: C7 1.343, C15 1.457, H18 1.079
C7: C6 1.343, H13 1.084, O17 1.335
C10: C1 1.501, O5 1.421, H9 1.092, H11 1.089
C15: O4 1.213, C6 1.457, H12 1.106
C16: C1 1.334, H8 1.081, H20 1.081
O17: C2 1.432, C7 1.335

Double bonds: C1=C16, O4=C15, C6=C7

SMILES: C=C(CO)CO/C=C/C=O

Atoms in the order of the SMILES: C16, C1, C10, O5, C2, O17, C7, C6, C15, O4